# Bonds broken and formed, computed (isolated molecules, 298.15 K, bond dissociation enthalpies in kcal/mol, ±0.5 kcal/mol)

CCCC=NCNC(C)=O + BrBr (bromine) -> CC(=O)NCN=CCC(C)Br + Br (hydrogen bromide)
Broken: C-H in CCCC=NCNC(C)=O 99.6, Br-Br in BrBr (bromine) 46.0
Formed: C-Br in CC(=O)NCN=CCC(C)Br 71.0, H-Br in Br (hydrogen bromide) 87.2
ΔH = 145.6 - 158.2 = -12.6 kcal/mol